## Conformers of CC(=O)NCC(O)(O)Br (calculated, gas phase, atoms numbered as in the SMILES, hydrogens last, ±0.004 eV)

{"conformer": "1", "shape": "C1-C2-N4-C5 180°; C2-N4-C5-C6 -66°; N4-C5-C6-O7 -163°; C5-C6-O7-H16 -160°; C5-C6-O8-H17 -27°; hydrogen bond O8-H···O3 1.72 Å", "delta_e_ev": 0.000}
{"conformer": "2", "shape": "C1-C2-N4-C5 176°; C2-N4-C5-C6 80°; N4-C5-C6-O7 69°; C5-C6-O7-H16 -164°; C5-C6-O8-H17 -15°; hydrogen bond O8-H···O3 1.83 Å", "delta_e_ev": 0.047}
{"conformer": "3", "shape": "C1-C2-N4-C5 -179°; C2-N4-C5-C6 -79°; N4-C5-C6-O7 -69°; C5-C6-O7-H16 165°; C5-C6-O8-H17 15°; hydrogen bond O8-H···O3 1.84 Å", "delta_e_ev": 0.049}
{"conformer": "4", "shape": "C1-C2-N4-C5 171°; C2-N4-C5-C6 128°; N4-C5-C6-O7 -60°; C5-C6-O7-H16 39°; C5-C6-O8-H17 -172°", "delta_e_ev": 0.282}
{"conformer": "5", "shape": "C1-C2-N4-C5 -174°; C2-N4-C5-C6 118°; N4-C5-C6-O7 55°; C5-C6-O7-H16 -166°; C5-C6-O8-H17 167°", "delta_e_ev": 0.284}

17
CC(=O)NCC(O)(O)Br conformer 1, 0.000 eV
C -1.1972 -0.3822 2.4243
C -0.6921 -0.5760 1.0236
O -0.2196 -1.6497 0.6544
N -0.7944 0.4809 0.1919
C -0.3486 0.4372 -1.1795
C 1.1554 0.2712 -1.3880
O 1.4344 0.6281 -2.6737
O 1.6486 -0.9567 -1.1157
Br 2.0686 1.6376 -0.1545
H -1.9853 -1.1089 2.6076
H -1.5802 0.6190 2.6036
H -0.3831 -0.5908 3.1141
H -0.9981 1.3786 0.5908
H -0.6471 1.3587 -1.6689
H -0.8192 -0.4045 -1.6896
H 2.2853 0.2378 -2.8991
H 1.0726 -1.3803 -0.4415

17
CC(=O)NCC(O)(O)Br conformer 2, 0.047 eV
C -2.0272 1.7561 -0.3053
C -0.9525 0.9178 0.3265
O -1.0950 0.4122 1.4362
N 0.1880 0.7559 -0.3809
C 1.3160 0.0434 0.1792
C 1.1436 -1.4646 0.0823
O 1.2278 -1.8492 -1.2285
O 0.0090 -1.9472 0.6536
Br 2.7434 -2.2246 1.0707
H -2.9429 1.1722 -0.3481
H -1.7659 2.1009 -1.3026
H -2.2096 2.6157 0.3357
H 0.2288 1.0760 -1.3302
H 1.4179 0.3155 1.2265
H 2.2200 0.3217 -0.3532
H 0.8769 -2.7436 -1.2882
H -0.3784 -1.2583 1.2263

17
CC(=O)NCC(O)(O)Br conformer 3, 0.049 eV
C -0.7700 2.0342 1.5787
C -0.5482 0.6332 1.0824
O -0.1952 -0.2720 1.8332
N -0.7430 0.4187 -0.2383
C -0.5773 -0.8999 -0.8102
C 0.8871 -1.2397 -1.0419
O 1.3816 -0.4519 -2.0464
O 1.6740 -1.1594 0.0637
Br 0.8716 -3.1599 -1.6918
H -1.3323 1.9856 2.5067
H 0.2001 2.4768 1.7978
H -1.2953 2.6601 0.8616
H -0.9032 1.2008 -0.8454
H -1.0972 -0.9504 -1.7616
H -1.0020 -1.6333 -0.1296
H 2.3418 -0.5157 -2.0164
H 1.1074 -1.1273 0.8575

17
CC(=O)NCC(O)(O)Br conformer 4, 0.282 eV
C 2.1143 -1.4961 -0.9793
C 1.5440 -0.2180 -0.4183
O 2.1069 0.8536 -0.5098
N 0.3299 -0.3611 0.2062
C -0.2660 0.7105 0.9717
C -1.6834 0.9423 0.4790
O -1.7511 1.2818 -0.8580
O -2.4118 -0.1968 0.7646
Br -2.4323 2.4798 1.4478
H 2.8164 -1.2489 -1.7681
H 2.6494 -2.0235 -0.1902
H 1.3377 -2.1536 -1.3658
H -0.0280 -1.2897 0.3462
H 0.3289 1.6038 0.8085
H -0.2974 0.4768 2.0344
H -1.0865 0.7456 -1.3093
H -3.2710 -0.1065 0.3405